**Computed enthalpies of isomers (gas phase, 298.15 K)**

C8H10N3P (±0.02 eV)

| isomer | enthalpy above the lowest of these (eV) |
| --- | --- |
| C=Cn1cnnc1C#CP(C)C | 2.978 |
| CP(C)c1ccnc2nc[nH]c12 | 0.000 |
| Cc1cnnc(P(C)C)c1C#N | 1.562 |

C4H5F2NO2 (±0.008 eV)

| isomer | enthalpy above the lowest of these (eV) |
| --- | --- |
| O=C(CC(F)F)/N=C/O | 0.131 |
| O=C(CC(F)F)/N=C\O | 0.000 |

C3H6O4 (±0.014 eV)

| isomer | enthalpy above the lowest of these (eV) |
| --- | --- |
| O=C(O)COCO | 0.414 |
| COCOC(=O)O | 0.295 |
| OC[C@@H]1COOO1 | 5.800 |
| COOCC(=O)O | 2.997 |
| O=C(O)OCCO | 0.000 |
| O=C[C@@H](O)C(O)O | 0.779 |
| CC(=O)OCOO | 2.749 |
| COC(=O)OCO | 0.191 |

C5H7ClN2O (±0.008 eV)

| isomer | enthalpy above the lowest of these (eV) |
| --- | --- |
| CO/C(CCl)=N/CC#N | 0.000 |
| CO/C(CCl)=N\CC#N | 0.118 |

C5H13NOSi (±0.008 eV)

| isomer | enthalpy above the lowest of these (eV) |
| --- | --- |
| NC[C@@H](C[SiH3])[C@H]1CO1 | 0.004 |
| NC[C@@H](C[SiH3])[C@@H]1CO1 | 0.000 |

C8H11F (±0.018 eV)

| isomer | enthalpy above the lowest of these (eV) |
| --- | --- |
| C#CC[C@@H]1CC[C@@H](F)C1 | 0.739 |
| C#C[C@@H]1CCC[C@@H](F)C1 | 0.522 |
| FCC1=C[C@@H]2CC[C@H]1C2 | 0.000 |
| C=C[C@@H]1C[C@@H]1/C=C/CF | 1.294 |
| C=C(C)C=C=CCCF | 1.207 |
| C=CC1=CCC[C@@H]1CF | 0.080 |
| FCC=C=CC1CCC1 | 1.719 |
| C=CC[C@@H]1C[C@H]1/C=C\F | 1.279 |